## Enthalpies of homolysis, calculated (isolated molecules, 298.15 K, from a machine-learned potential, ±2 kJ/mol)

### OB(O)c1nc2nnccc2cc1C=NOCOC(F)(F)F

| bond | radicals formed | enthalpy of homolysis (kJ/mol) |
| --- | --- | --- |
| B-O | [OH] (hydroxyl radical) + O[B]c1nc2nnccc2cc1C=NOCOC(F)(F)F | 648 |
| C-B | O[B]O + FC(F)(F)OCON=Cc1[c]nc2nnccc2c1 | 473 |
| C-C | OB(O)c1[c]cc2ccnnc2n1 + [CH]=NOCOC(F)(F)F | 470 |
| N-O | [N]=Cc1cc2ccnnc2nc1B(O)O + [O]COC(F)(F)F | 228 |
| C-O | [O]N=Cc1cc2ccnnc2nc1B(O)O + [CH2]OC(F)(F)F | 279 |
| C-O | [CH2]ON=Cc1cc2ccnnc2nc1B(O)O + [O]C(F)(F)F | 416 |
| C-O | [O]CON=Cc1cc2ccnnc2nc1B(O)O + F[C](F)F | 425 |
| C-F | OB(O)c1nc2nnccc2cc1C=NOCO[C](F)F + [F] (fluorine atom) | 536 |
| O-H | [O]B(O)c1nc2nnccc2cc1C=NOCOC(F)(F)F + [H] (hydrogen atom) | 503 |
| C-H | OB(O)c1nc2nn[c]cc2cc1C=NOCOC(F)(F)F + [H] (hydrogen atom) | 465 |
| C-H | OB(O)c1nc2nnc[c]c2cc1C=NOCOC(F)(F)F + [H] (hydrogen atom) | 466 |
| C-H | OB(O)c1nc2nnccc2[c]c1C=NOCOC(F)(F)F + [H] (hydrogen atom) | 476 |
| C-H | OB(O)c1nc2nnccc2cc1[C]=NOCOC(F)(F)F + [H] (hydrogen atom) | 434 |
| C-H | OB(O)c1nc2nnccc2cc1C=NO[CH]OC(F)(F)F + [H] (hydrogen atom) | 424 |

### COC1CCC(=O)C(C(C)C)C1

| bond | radicals formed | enthalpy of homolysis (kJ/mol) |
| --- | --- | --- |
| C-O | [CH3] (methyl radical) + CC(C)C1CC([O])CCC1=O | 355 |
| C-O | C[O] (methoxy radical) + CC(C)C1C[CH]CCC1=O | 364 |
| C-C | COC1C[CH]C(=O)CC1 + C[CH]C (isopropyl radical) | 329 |
| C-C | C[CH]C1CC(OC)CCC1=O + [CH3] (methyl radical) | 368 |
| C-H | [CH2]OC1CCC(=O)C(C(C)C)C1 + [H] (hydrogen atom) | 400 |
| C-H | CO[C]1CCC(=O)C(C(C)C)C1 + [H] (hydrogen atom) | 402 |
| C-H | COC1[CH]CC(=O)C(C(C)C)C1 + [H] (hydrogen atom) | 415 |
| C-H | COC1C[CH]C(=O)C(C(C)C)C1 + [H] (hydrogen atom) | 384 |
| C-H | COC1CCC(=O)[C](C(C)C)C1 + [H] (hydrogen atom) | 370 |
| C-H | COC1CCC(=O)C([C](C)C)C1 + [H] (hydrogen atom) | 407 |
| C-H | [CH2]C(C)C1CC(OC)CCC1=O + [H] (hydrogen atom) | 423 |
| C-H | COC1[CH]C(C(C)C)C(=O)CC1 + [H] (hydrogen atom) | 412 |

### C=CCc1c(F)cc(C)c2c1NCS2

| bond | radicals formed | enthalpy of homolysis (kJ/mol) |
| --- | --- | --- |
| C-C | [CH]=C (vinyl radical) + [CH2]c1c(F)cc(C)c2c1NCS2 | 373 |
| C-C | [CH2]C=C (allyl radical) + Cc1cc(F)[c]c2c1SCN2 | 392 |
| C-F | C=CCc1[c]cc(C)c2c1NCS2 + [F] (fluorine atom) | 528 |
| C-C | C=CCc1c(F)c[c]c2c1NCS2 + [CH3] (methyl radical) | 442 |
| C-H | [CH]=CCc1c(F)cc(C)c2c1NCS2 + [H] (hydrogen atom) | 464 |
| C-H | C=[C]Cc1c(F)cc(C)c2c1NCS2 + [H] (hydrogen atom) | 452 |
| C-H | C=C[CH]c1c(F)cc(C)c2c1NCS2 + [H] (hydrogen atom) | 347 |
| C-H | C=CCc1c(F)[c]c(C)c2c1NCS2 + [H] (hydrogen atom) | 484 |
| C-H | [CH2]c1cc(F)c(CC=C)c2c1SCN2 + [H] (hydrogen atom) | 375 |
| N-H | C=CCc1c(F)cc(C)c2c1[N]CS2 + [H] (hydrogen atom) | 327 |
| C-H | C=CCc1c(F)cc(C)c2c1N[CH]S2 + [H] (hydrogen atom) | 354 |

### NCc1cncc(C2CC2)c1

| bond | radicals formed | enthalpy of homolysis (kJ/mol) |
| --- | --- | --- |
| C-N | [NH2] (amino radical) + [CH2]c1cncc(C2CC2)c1 | 308 |
| C-C | [CH2]N + [c]1cncc(C2CC2)c1 | 401 |
| C-C | NCc1c[c]cnc1 + [CH]1CC1 | 473 |
| N-H | [NH]Cc1cncc(C2CC2)c1 + [H] (hydrogen atom) | 419 |
| C-H | N[CH]c1cncc(C2CC2)c1 + [H] (hydrogen atom) | 336 |
| C-H | NCc1[c]ncc(C2CC2)c1 + [H] (hydrogen atom) | 448 |
| C-H | NCc1cn[c]c(C2CC2)c1 + [H] (hydrogen atom) | 445 |
| C-H | NCc1cncc([C]2CC2)c1 + [H] (hydrogen atom) | 411 |
| C-H | NCc1cncc(C2[CH]C2)c1 + [H] (hydrogen atom) | 453 |
| C-H | NCc1[c]c(C2CC2)cnc1 + [H] (hydrogen atom) | 470 |

### COC(=O)c1nccc(-c2ccc(Cl)cc2)n1

| bond | radicals formed | enthalpy of homolysis (kJ/mol) |
| --- | --- | --- |
| C-O | [CH3] (methyl radical) + [O]C(=O)c1nccc(-c2ccc(Cl)cc2)n1 | 361 |
| C-O | C[O] (methoxy radical) + O=[C]c1nccc(-c2ccc(Cl)cc2)n1 | 414 |
| C-C | CO[C]=O + Clc1ccc(-c2ccn[c]n2)cc1 | 409 |
| C-C | COC(=O)c1n[c]ccn1 + Clc1cc[c]cc1 | 483 |
| C-Cl | COC(=O)c1nccc(-c2cc[c]cc2)n1 + [Cl] (chlorine atom) | 406 |
| C-H | [CH2]OC(=O)c1nccc(-c2ccc(Cl)cc2)n1 + [H] (hydrogen atom) | 415 |
| C-H | COC(=O)c1n[c]cc(-c2ccc(Cl)cc2)n1 + [H] (hydrogen atom) | 448 |
| C-H | COC(=O)c1nc[c]c(-c2ccc(Cl)cc2)n1 + [H] (hydrogen atom) | 473 |
| C-H | COC(=O)c1nccc(-c2[c]cc(Cl)cc2)n1 + [H] (hydrogen atom) | 467 |
| C-H | COC(=O)c1nccc(-c2c[c]c(Cl)cc2)n1 + [H] (hydrogen atom) | 479 |

### OCC#CCCl

| bond | radicals formed | enthalpy of homolysis (kJ/mol) |
| --- | --- | --- |
| C-O | [OH] (hydroxyl radical) + [CH2]C#CCCl | 337 |
| C-C | [CH2]O + [C]#CCCl | 503 |
| C-C | [C]#CCO + [CH2]Cl | 503 |
| C-Cl | [CH2]C#CCO + [Cl] (chlorine atom) | 293 |
| O-H | [O]CC#CCCl + [H] (hydrogen atom) | 445 |
| C-H | O[CH]C#CCCl + [H] (hydrogen atom) | 347 |
| C-H | OCC#C[CH]Cl + [H] (hydrogen atom) | 364 |

### O=C1C=C(c2ccccc2)C(=O)O1

| bond | radicals formed | enthalpy of homolysis (kJ/mol) |
| --- | --- | --- |
| C-C | O=C1[C]=CC(=O)O1 + [c]1ccccc1 (phenyl radical) | 530 |
| C-H | O=C1[C]=C(c2ccccc2)C(=O)O1 + [H] (hydrogen atom) | 496 |
| C-H | O=C1C=C(c2[c]cccc2)C(=O)O1 + [H] (hydrogen atom) | 471 |
| C-H | O=C1C=C(c2c[c]ccc2)C(=O)O1 + [H] (hydrogen atom) | 474 |
| C-H | O=C1C=C(c2cc[c]cc2)C(=O)O1 + [H] (hydrogen atom) | 473 |

### C=CCCOC=O

| bond | radicals formed | enthalpy of homolysis (kJ/mol) |
| --- | --- | --- |
| C-C | [CH]=C (vinyl radical) + [CH2]COC=O | 423 |
| C-C | [CH2]C=C (allyl radical) + [CH2]OC=O | 314 |
| C-O | [CH2]CC=C + [O]C=O | 385 |
| C-O | C=CCC[O] + [CH]=O (formyl radical) | 418 |
| C-H | [CH]=CCCOC=O + [H] (hydrogen atom) | 466 |
| C-H | C=[C]CCOC=O + [H] (hydrogen atom) | 453 |
| C-H | C=C[CH]COC=O + [H] (hydrogen atom) | 363 |
| C-H | C=CC[CH]OC=O + [H] (hydrogen atom) | 412 |
| C-H | C=CCCO[C]=O + [H] (hydrogen atom) | 414 |